A molecule relaxed and distorted, computed positions (Å). Atoms in the order of the SMILES, hydrogens last

CC(=O)ONC(=O)N[S@@](C)=O

29.0 kcal/mol higher:
19
positions
C 2.181 -2.272 -0.082
C 1.280 -1.598 -0.907
O 0.353 -2.011 -1.623
O 1.666 -0.238 -0.908
N 0.828 0.554 -1.742
C -0.325 1.069 -1.000
O -1.237 1.491 -1.617
N -0.230 1.091 0.338
S -1.136 2.190 1.282
C -2.656 1.220 1.216
O -0.598 2.125 2.537
H 1.808 -2.217 1.044
H 2.198 -3.399 -0.279
H 3.253 -1.952 0.006
H 0.507 0.034 -2.484
H 0.683 0.935 0.797
H -2.391 0.186 1.621
H -2.943 0.988 0.219
H -3.410 1.752 1.780

Relaxed:
19
positions
C 2.189 -2.334 -0.002
C 1.308 -1.566 -0.932
O 0.405 -1.986 -1.594
O 1.674 -0.240 -0.939
N 0.825 0.565 -1.736
C -0.286 1.073 -1.041
O -1.247 1.495 -1.644
N -0.175 1.093 0.321
S -1.164 2.192 1.224
C -2.631 1.175 1.210
O -0.595 2.110 2.572
H 1.795 -2.230 1.008
H 2.174 -3.381 -0.282
H 3.202 -1.942 -0.017
H 0.511 0.027 -2.537
H 0.731 0.962 0.747
H -2.388 0.233 1.695
H -2.938 1.034 0.176
H -3.389 1.719 1.769